Bond lengths and angles of CSCC(=O)Nc1cccc(-c2ccccc2)c1 (computed, gas phase, atoms numbered as in the SMILES, hydrogens last):

bond,length (Å)
C1-S2,1.802
S2-C3,1.800
C3-C4,1.526
C4=O5,1.217
C4-N6,1.359
N6-C7,1.405
C7:C8,1.396
C8:C9,1.386
C9:C10,1.390
C10:C11,1.396
C11-C12,1.480
C12:C13,1.398
C13:C14,1.389
C14:C15,1.391
C15:C16,1.391
C16:C17,1.390
C11:C18,1.398
C18:C7,1.393
C17:C12,1.397

angle,value (degrees)
C1-S2-C3,98.6
S2-C3-C4,116.7
C3-C4-O5,119.9
C3-C4-N6,114.6
O5-C4-N6,125.5
C4-N6-C7,128.4
N6-C7-C8,117.0
N6-C7-C18,122.9
C8-C7-C18,120.1
C7-C8-C9,119.8
C8-C9-C10,120.4
C9-C10-C11,120.1
C10-C11-C12,120.8
C10-C11-C18,119.6